**Bonds broken and formed, calculated (gas phase, 298.15 K, bond dissociation enthalpies in kJ/mol, from a machine-learned potential, ±3 kJ/mol)**

NCCNC[N+](=O)[O-] + chlorine (ClCl) → NCC(Cl)NC[N+](=O)[O-] + hydrogen chloride (Cl); broken C-H in NCCNC[N+](=O)[O-] 397, Cl-Cl in chlorine (ClCl) 242; formed C-Cl in NCC(Cl)NC[N+](=O)[O-] 341, H-Cl in hydrogen chloride (Cl) 431; ΔH 639 - 772 = -133 kJ/mol

CC(C)c1cccc(C(F)(F)F)c1 + hydrogen peroxide (OO) → CC(CO)c1cccc(C(F)(F)F)c1 + water (O); broken C-H in CC(C)c1cccc(C(F)(F)F)c1 425, O-O in hydrogen peroxide (OO) 210; formed C-O in CC(CO)c1cccc(C(F)(F)F)c1 398, H-O in water (O) 496; ΔH 635 - 894 = -259 kJ/mol

COC(=O)c1cccc(C(=O)NCBr)c1 + hydrogen peroxide (OO) → O=C(NCBr)c1cccc(O)c1 + COC(=O)O; broken C-C in COC(=O)c1cccc(C(=O)NCBr)c1 453, O-O in hydrogen peroxide (OO) 210; formed C-O in O=C(NCBr)c1cccc(O)c1 469, C-O in COC(=O)O 468; ΔH 663 - 937 = -274 kJ/mol